Isomers of C8H10O2 (computed, gas phase, 298.15 K, ±0.8 kJ/mol)

isomer	enthalpy above the lowest of these (kJ/mol)
CC#C[C@H]1C(=O)OC[C@@H]1C	0.0
CC#C[C@H]1C(=O)OC[C@H]1C	2.0